Distorted molecules: calculated positions (Å), relaxed positions (Å), forces (eV/Å, ±0.009) and work on the way back, half of force times distance (eV); atoms in the order of the SMILES, hydrogens last

COC(=O)/C=C\S

13
positions, relaxed positions, forces, work
C 1.634 -1.813 -0.168 1.634 -1.813 -0.168 0.027 -0.015 0.036 0.000
O 1.039 -0.769 0.610 1.039 -0.769 0.610 0.105 -0.183 -0.136 0.000
C 0.068 -0.088 -0.019 0.068 -0.088 -0.019 1.034 -0.864 0.431 0.000
O -0.277 -0.345 -1.156 -0.277 -0.345 -1.156 -0.071 0.070 -0.013 0.000
C -0.479 0.959 0.843 -0.479 0.959 0.843 5.990 -5.609 1.381 0.000
C -1.365 1.589 0.272 -1.460 1.810 0.490 -7.005 9.656 4.025 1.838
S -2.344 1.939 -0.991 -2.344 1.939 -0.991 -0.235 -0.821 -1.955 0.000
H 0.884 -2.544 -0.455 0.884 -2.544 -0.455 0.002 -0.004 0.001 0.000
H 2.091 -1.401 -1.064 2.091 -1.401 -1.064 0.007 -0.003 -0.005 0.000
H 2.382 -2.261 0.474 2.382 -2.261 0.474 0.011 -0.017 -0.012 0.000
H -0.048 1.041 1.829 -0.048 1.041 1.829 -0.342 0.317 -0.085 0.000
H -1.778 2.547 1.217 -1.778 2.547 1.217 0.955 -2.425 -2.558 0.000
H -1.712 0.927 -1.608 -1.712 0.927 -1.608 -0.475 -0.101 -1.110 0.000

Sum of the work: 1.838 eV. Energy above the relaxed shape: 2.266 eV

O=N[C@@H](C[C@H]1CO1)c1ccc([N+](=O)[O-])cc1

26
positions, relaxed positions, forces, work
O -0.382 0.616 3.280 -0.390 0.643 3.245 -0.056 -0.076 -1.282 0.022
N -0.024 0.982 2.173 0.012 1.002 2.168 0.876 0.702 1.268 0.020
C -0.573 0.267 1.013 -0.617 0.264 1.019 -1.754 -0.144 0.749 0.041
C -1.323 1.347 0.189 -1.363 1.305 0.185 -1.273 -2.621 -0.847 0.082
C -2.553 1.803 0.896 -2.575 1.827 0.901 -1.714 1.168 0.026 0.033
C -3.854 2.106 0.179 -3.819 2.094 0.185 2.030 -0.987 1.205 0.045
O -3.676 0.916 0.982 -3.669 0.910 0.975 0.357 0.222 -0.431 0.002
C 0.515 -0.408 0.278 0.494 -0.401 0.257 0.177 -0.578 -0.436 0.001
C 0.461 -1.811 0.064 0.463 -1.777 0.042 2.034 2.045 -0.909 0.047
C 1.486 -2.415 -0.666 1.474 -2.408 -0.671 -0.784 -0.951 0.347 0.001
C 2.509 -1.619 -1.143 2.519 -1.635 -1.152 0.810 -0.492 -0.337 0.010
N 3.615 -2.297 -1.884 3.594 -2.291 -1.908 -1.141 -0.583 -0.064 0.011
O 4.497 -1.582 -2.325 4.493 -1.585 -2.339 0.165 -0.538 0.013 0.000
O 3.492 -3.526 -2.037 3.522 -3.501 -2.059 0.674 1.386 0.042 0.027
C 2.589 -0.252 -0.959 2.588 -0.267 -0.943 0.019 0.889 0.188 -0.005
C 1.554 0.373 -0.235 1.567 0.348 -0.235 0.663 -2.091 -0.533 0.030
H -1.302 -0.446 1.423 -1.310 -0.473 1.426 0.088 -0.041 -0.341 0.000
H -1.644 0.829 -0.771 -1.674 0.837 -0.751 0.463 0.699 0.971 0.006
H -0.681 2.147 -0.038 -0.686 2.127 -0.058 0.830 1.119 -0.309 -0.010
H -2.408 2.392 1.800 -2.398 2.365 1.826 0.096 -0.247 0.004 0.004
H -4.538 2.812 0.582 -4.519 2.818 0.578 -0.357 0.471 0.230 -0.002
H -3.834 1.951 -0.869 -3.854 1.926 -0.884 -0.272 -0.210 -0.816 0.011
H -0.331 -2.370 0.424 -0.359 -2.361 0.433 -1.413 -0.961 0.721 0.019
H 1.462 -3.516 -0.838 1.466 -3.470 -0.852 0.229 1.188 0.055 0.027
H 3.444 0.328 -1.357 3.426 0.290 -1.332 -0.724 -0.588 0.309 0.022
H 1.600 1.401 -0.039 1.609 1.412 -0.055 -0.022 1.216 0.175 0.005

Sum of the work: 0.447 eV. Energy above the relaxed shape: 0.447 eV

C=CO[C@@H](/C=C/OC(C)=O)C1CCC1

30
positions, relaxed positions, forces, work
C -0.311 -0.303 -3.097 -0.306 -0.317 -3.137 0.833 1.108 -5.867 0.112
C -0.317 0.855 -2.556 -0.308 0.894 -2.581 0.297 4.872 -1.037 0.109
O -0.547 1.274 -1.333 -0.507 1.221 -1.278 0.180 -1.695 3.178 0.136
C -0.792 0.130 -0.324 -0.890 0.178 -0.388 -6.554 4.045 -4.975 0.577
C 0.305 -0.563 0.054 0.275 -0.639 0.086 -0.202 -5.799 3.549 0.280
C 1.531 -0.352 -0.204 1.537 -0.319 -0.159 3.367 1.941 -0.343 0.034
O 2.533 -1.116 0.407 2.545 -1.112 0.357 0.470 1.446 -1.701 0.048
C 3.791 -0.695 0.037 3.826 -0.741 0.083 3.736 -1.150 1.149 0.118
C 4.880 -1.654 0.710 4.783 -1.691 0.733 -6.344 -0.146 3.005 0.345
O 4.208 0.233 -0.630 4.118 0.216 -0.579 -2.238 -0.830 0.510 0.121
C -1.600 0.842 0.716 -1.597 0.844 0.771 0.554 0.839 2.211 0.062
C -2.996 1.505 0.533 -2.970 1.502 0.518 0.182 -2.271 -1.197 0.015
C -3.414 0.980 1.920 -3.422 0.969 1.895 -1.518 0.373 -0.115 0.005
C -2.246 -0.026 1.776 -2.275 -0.063 1.821 -1.874 -0.883 -0.205 0.039
H -0.340 -1.153 -2.647 -0.433 -1.229 -2.576 -0.444 -5.042 3.039 0.320
H -0.133 -0.413 -4.212 -0.145 -0.389 -4.200 -0.219 0.535 1.584 0.017
H -0.148 1.803 -3.126 -0.138 1.788 -3.162 -0.162 -1.134 -0.081 0.009
H -1.568 -0.504 -0.945 -1.609 -0.472 -0.902 1.380 0.628 1.252 0.009
H 0.010 -1.524 0.662 0.050 -1.512 0.686 0.786 1.821 -0.940 0.015
H 1.842 0.556 -0.754 1.863 0.525 -0.747 0.173 -0.912 0.277 0.017
H 4.625 -2.657 0.409 4.562 -2.709 0.422 0.050 -0.413 -0.048 0.009
H 5.801 -1.411 0.431 5.798 -1.423 0.463 3.650 1.252 -0.951 -0.028
H 4.678 -1.619 1.890 4.660 -1.641 1.814 0.740 0.013 -2.610 0.092
H -0.955 1.531 1.307 -0.911 1.544 1.249 -0.097 -0.116 -0.742 0.019
H -3.504 0.961 -0.312 -3.493 0.996 -0.295 0.136 0.519 0.870 0.017
H -3.044 2.524 0.367 -2.994 2.575 0.344 0.042 2.003 -0.493 0.058
H -4.506 0.651 1.966 -4.437 0.592 1.989 1.589 -0.028 0.068 0.056
H -3.304 1.734 2.740 -3.240 1.701 2.681 0.299 -0.647 -0.773 0.043
H -2.625 -0.961 1.327 -2.617 -0.994 1.364 0.146 0.198 0.245 0.002
H -1.747 -0.225 2.673 -1.724 -0.294 2.730 1.043 -0.531 1.140 0.063

Sum of the work: 2.721 eV. Energy above the relaxed shape: 2.695 eV

C=CCC(=S)CC#CC

19
positions, relaxed positions, forces, work
C 1.906 0.572 1.615 1.846 0.533 1.682 -4.752 4.499 9.443 0.371
C 2.349 -0.040 0.664 2.252 -0.039 0.549 0.127 -3.581 -9.288 0.526
C 1.553 0.146 -0.731 1.566 0.145 -0.776 1.877 0.323 0.494 0.001
C 0.842 -1.032 -1.222 0.896 -1.136 -1.207 2.300 -4.910 -4.163 0.286
S 1.473 -2.096 -2.541 1.425 -2.029 -2.450 -0.861 2.685 2.355 0.218
C -0.244 -1.728 -0.580 -0.280 -1.580 -0.359 -2.035 5.943 7.362 1.290
C -1.381 -0.528 -0.221 -1.287 -0.532 -0.198 14.316 -16.336 -1.489 0.688
C -2.089 0.289 -0.255 -2.108 0.344 -0.082 -13.780 14.393 1.324 0.641
C -3.176 1.275 0.048 -3.114 1.392 0.063 2.151 3.047 -2.222 0.228
H 2.401 0.311 2.573 2.367 0.366 2.612 -0.482 0.774 -0.247 0.025
H 0.867 1.169 1.742 0.980 1.183 1.700 2.823 -1.199 -0.767 0.167
H 3.117 -0.774 0.747 3.115 -0.694 0.553 0.634 -0.167 -0.354 0.027
H 2.263 0.489 -1.506 2.285 0.435 -1.540 -0.329 -0.367 0.322 0.001
H 0.836 0.936 -0.600 0.805 0.922 -0.683 -0.304 0.443 0.396 -0.015
H -0.786 -2.567 -0.776 -0.718 -2.471 -0.800 -0.679 -2.147 -1.802 -0.105
H 0.047 -1.860 0.602 0.110 -1.849 0.627 -0.096 -0.011 -2.553 -0.035
H -3.831 1.415 -0.838 -3.784 1.407 -0.794 0.117 -0.450 0.724 0.020
H -3.734 1.193 0.957 -3.711 1.229 0.959 -0.106 -0.682 0.372 -0.013
H -2.673 2.363 0.095 -2.643 2.371 0.143 -0.919 -2.258 0.092 -0.021

Sum of the work: 4.302 eV. Energy above the relaxed shape: 4.510 eV

CC(=O)CC/C(=N\O)c1ccncc1

26
positions, relaxed positions, forces, work
C 3.897 0.247 -1.251 3.913 0.227 -1.318 0.076 -0.618 -2.737 0.098
C 2.678 0.988 -0.791 2.700 0.957 -0.805 0.895 -1.803 -0.449 0.041
O 2.838 2.098 -0.362 2.770 2.073 -0.341 -1.236 0.620 0.345 0.038
C 1.361 0.126 -0.943 1.383 0.217 -0.900 1.679 3.412 3.880 0.257
C 0.224 1.074 -0.638 0.188 1.095 -0.542 -0.596 0.610 3.975 0.208
C -1.054 0.285 -0.546 -1.080 0.294 -0.527 -1.205 -0.255 -0.162 0.013
N -1.800 0.000 -1.573 -1.762 0.025 -1.582 2.009 1.245 -0.263 0.055
O -1.143 0.615 -2.767 -1.182 0.582 -2.726 -0.926 -0.861 1.462 0.062
C -1.575 -0.273 0.750 -1.599 -0.284 0.732 -2.789 -0.400 -2.217 0.056
C -0.843 -0.338 1.861 -0.813 -0.332 1.881 1.444 -0.689 3.755 0.057
C -1.342 -0.924 3.101 -1.336 -0.901 3.038 -2.343 0.331 -3.698 0.113
N -2.619 -1.437 3.158 -2.565 -1.408 3.129 2.729 0.834 0.766 0.075
C -3.325 -1.368 2.038 -3.315 -1.353 2.021 1.659 1.416 -1.826 0.034
C -2.919 -0.801 0.817 -2.889 -0.813 0.819 2.433 0.018 1.614 0.038
H 3.794 0.145 -2.432 3.856 0.159 -2.405 0.381 0.292 2.266 0.044
H 3.972 -0.785 -0.911 3.942 -0.791 -0.932 -0.196 0.029 0.176 0.001
H 4.805 0.789 -1.003 4.814 0.762 -1.036 -0.057 0.036 -0.109 0.001
H 1.316 -0.134 -1.914 1.273 -0.187 -1.909 -0.070 -1.725 -3.107 0.039
H 1.516 -0.671 -0.172 1.447 -0.650 -0.236 -0.563 0.312 -1.019 0.055
H 0.443 1.555 0.471 0.352 1.564 0.424 -0.600 -1.105 -2.750 0.087
H 0.098 1.939 -1.287 0.097 1.893 -1.275 0.318 -0.409 -0.248 0.008
H -1.792 0.305 -3.388 -1.801 0.322 -3.411 -0.180 0.022 -0.776 0.010
H 0.176 0.029 1.847 0.194 0.057 1.894 -0.033 -0.004 0.217 0.005
H -0.722 -0.928 3.939 -0.734 -0.947 3.937 0.606 -0.214 1.323 -0.003
H -4.270 -1.745 2.089 -4.313 -1.765 2.106 -2.461 -1.079 0.211 0.065
H -3.465 -0.831 -0.081 -3.543 -0.797 -0.039 -0.973 -0.013 -0.629 0.025

Sum of the work: 1.483 eV. Energy above the relaxed shape: 1.541 eV